Electron affinities of radicals (computed, isolated molecules, 298.15 K, ±0.5 kcal/mol)

radical: anion, electron affinity (kcal/mol)
[O]Cc1ccccn1: [O-]Cc1ccccn1, 50.0
[O]Cc1cccnc1: [O-]Cc1cccnc1, 54.5